# Geometry (calculated, isolated molecules, Å, at the energy minimum)

## CO/C(Cc1ccc(N)cc1)=N/CSC, C11H16N2OS

Rotational constants (GHz): 0.858, 0.288, 0.234

31
C11H16N2OS
C 1.4003 1.5812 -0.4125
H 2.1439 -0.9787 0.6573
H 0.1881 -1.3800 -3.2014
H -2.4643 -4.8233 1.0867
C -2.3721 -3.9457 0.4520
C 0.4704 -1.3112 -0.5831
C 0.9129 -2.0623 -2.7630
N 0.6093 5.0088 0.7215
C 0.3603 1.4626 1.7352
C 0.6810 3.6134 0.6830
H -2.6885 -1.1897 -0.2228
C 1.2716 2.9618 -0.4025
N -0.7488 -1.5883 -0.8049
H 1.8584 1.0954 -1.2643
H -1.6415 -4.1366 -0.3293
H -1.4906 -0.3751 0.7847
H 0.5954 5.4444 -0.1856
C 1.0913 -0.6975 0.6442
H -0.2282 3.3328 2.6075
H 0.6219 -1.1245 1.5291
H 1.7851 -2.1640 -3.3997
H -0.0000 0.8857 2.5781
S -1.8266 -2.5879 1.5019
H 1.6363 3.5439 -1.2392
C -1.7087 -1.2955 0.2386
C 0.2269 2.8459 1.7545
C 0.9470 0.8071 0.6566
O 1.4033 -1.5423 -1.5287
H 0.4335 -3.0262 -2.6081
H -0.1278 5.3667 1.3059
H -3.3399 -3.7208 0.0082

## CO/C(Cc1ccc(N)cc1)=N\C[SiH3], C10H16N2OSi

Rotational constants (GHz): 1.014, 0.333, 0.283

30
C10H16N2OSi
C 1.7254 -0.5612 0.0716
N -2.1958 0.7039 4.0505
H -2.6022 -0.6925 1.8297
H -1.8955 -0.2217 -2.4134
H 2.6061 0.0674 0.2108
H -3.1496 0.6843 3.7304
C 1.0087 0.5777 2.2138
H 2.5191 1.9406 -1.1136
H 2.0370 -1.5959 0.2020
C -1.5882 -0.3300 1.9407
H 1.1130 2.7638 -1.8096
H -2.0140 -1.1845 -4.6182
H 0.7871 -0.4881 -3.8595
H 2.0227 0.9401 2.3309
C 0.0623 0.8927 3.1809
H 0.9811 2.0000 -0.2123
H -0.9161 -1.2429 0.1272
H 0.7323 -2.2551 -3.9214
C 0.4295 -1.3823 -3.3424
C 1.4327 1.9253 -1.1996
H -2.0096 1.5323 4.5903
H 0.3444 1.4876 4.0402
C 1.2216 -0.4642 -1.3407
C 0.6798 -0.1925 1.1013
H -1.9552 -2.6026 -2.6793
C -0.6350 -0.6408 0.9817
Si -1.4481 -1.3442 -3.2615
C -1.2519 0.4426 3.0542
N 0.9691 -1.5212 -1.9975
O 0.9893 0.7615 -1.8875

## CO/C(Cc1ccc(N)cc1)=N/C[Si](C)(C)C, C13H22N2OSi

Rotational constants (GHz): 0.483, 0.330, 0.239

39
C13H22N2OSi
H -2.1141 2.8321 3.4234
H -0.3975 3.0800 -2.5348
C -0.2981 1.0939 -3.3460
H 2.0755 -0.0864 3.1915
H 2.8312 0.4736 -0.2481
Si 1.5864 -1.2165 1.0552
H -3.4657 0.4310 0.2289
H -1.6844 1.1793 3.9547
C -1.3750 -0.6039 -2.0061
H 2.3962 -1.8149 3.3211
C -1.3749 1.6639 -1.2576
H -1.6452 -1.6435 -1.8675
H 2.1015 -3.6348 0.7983
N -0.8091 -0.3132 2.0360
H 3.5533 -0.7663 2.5001
H -0.7643 -1.8650 0.5487
H -0.2859 -2.3144 2.1835
C -1.7618 0.2909 1.4624
H 0.9045 0.7485 -4.9418
C 1.7768 0.2792 -0.0420
H 1.7353 -2.8987 -0.7632
H 1.3583 1.1652 0.4375
C 2.2424 -2.7400 0.1899
H -1.6444 2.4117 -0.5225
O -2.2517 1.4468 1.9771
N 0.3684 1.4838 -4.5117
H 1.2615 0.1447 -0.9947
C -0.6655 -0.2355 -3.1438
H 3.3099 -2.6436 -0.0142
C -0.6676 2.0419 -2.3883
C 2.4901 -0.9474 2.6661
C -2.4988 -0.0698 0.1966
C -0.2395 -1.5098 1.4426
H 0.9214 2.3181 -4.4067
C -1.6032 1.9131 3.1558
H -0.3970 -0.9832 -3.8791
H -0.5478 2.0991 2.9643
H -2.6822 -1.1434 0.1790
C -1.7390 0.3336 -1.0447

## CO/C(Cc1ccc(N)cc1)=N\C[Si](C)(C)C, C13H22N2OSi

Rotational constants (GHz): 0.645, 0.248, 0.208

39
C13H22N2OSi
H -0.5286 0.5513 1.2002
C 1.1269 -3.8536 0.6446
Si -1.3035 2.5740 -0.0150
H -3.2020 2.4307 -1.5999
O 1.9682 1.0808 -0.2401
C 0.0530 2.5760 -1.3275
C -0.2204 -3.7854 0.9968
H 2.8033 -0.6195 0.6262
C -1.6206 4.3479 0.4862
H -0.3060 3.1694 -2.1717
H 1.7474 -4.6421 1.0508
C -0.7711 1.5793 1.4725
H 0.9466 3.0662 -0.9291
C -2.8516 1.8355 -0.7554
H 3.4719 0.9579 1.0830
H -0.7233 4.8053 0.9053
H -2.6609 0.8263 -1.1223
C 3.0890 0.3643 0.2588
H -3.6588 1.7847 -0.0230
H -1.9347 4.9485 -0.3688
H 3.8661 0.2668 -0.4997
C 1.4925 -0.8635 -1.7037
H -1.7616 -4.8059 1.8307
H -0.2949 -5.5754 1.9495
H 1.0266 -0.9552 -2.6826
C 0.9070 -1.8818 -0.7508
H -1.0585 -1.0336 -0.8078
H 2.7243 -2.9874 -0.4814
H -2.0473 -2.6882 0.7263
H 0.1136 2.0159 1.9372
C 1.2383 0.5539 -1.2659
C 1.6758 -2.9129 -0.2190
C -0.9995 -2.7562 0.4622
N -0.7658 -4.6866 1.9149
H -1.5678 1.5496 2.2184
N 0.3160 1.2299 -1.8148
C -0.4414 -1.8233 -0.3982
H 2.5594 -1.0501 -1.8268
H -2.4073 4.4066 1.2400

## CO/C(Cc1ccc(OC)cc1)=N\CBr, C11H14BrNO2

Rotational constants (GHz): 0.706, 0.230, 0.190

29
C11H14BrNO2
O 1.3555 0.7223 -3.7068
C 0.9253 0.1998 -2.5285
Br -2.9398 1.8980 2.3195
C 1.2990 0.2433 2.6312
H 1.0225 1.9725 -5.2393
H -2.1088 0.3710 4.0880
C -0.1700 -1.6770 1.2019
C -0.2570 0.5608 -1.8898
H 1.5781 0.3531 1.5858
H -1.5226 0.2450 -0.1924
H -0.9172 1.3022 -2.3119
C -0.8410 -0.7334 2.1551
C 0.2190 -1.0016 -0.0963
H -0.8864 -2.4748 1.0162
C -2.6990 0.1513 3.2025
O -0.1188 0.2140 2.7845
H -0.4590 1.2762 -4.5481
H 1.6304 1.1098 3.1925
C -0.6006 -0.0442 -0.6810
C 1.4051 -1.3473 -0.7482
N -2.1050 -0.7987 2.3165
H 1.7547 -0.6533 3.0492
H 2.0611 -2.0881 -0.3082
H -3.7052 -0.1536 3.4564
C 1.7586 -0.7594 -1.9502
H 2.6750 -1.0244 -2.4573
C 0.5242 1.6899 -4.3183
H 0.7141 -2.1221 1.6595
H 0.4077 2.5688 -3.6824

## CO/C(Cc1ccc(OC)cc1)=N/C[C@@H]1CO1, C13H17NO3

Rotational constants (GHz): 0.690, 0.303, 0.246

34
C13H17NO3
O -1.2358 -3.2266 -0.5603
H -1.7608 -4.4804 1.0067
C 0.7099 -1.5438 1.9642
H 2.5105 0.1006 -0.9469
H 1.5144 4.3901 -2.3218
C 1.5062 0.4697 -1.1129
C 0.7826 4.5679 -1.5320
C -1.0530 1.4427 -1.5064
H 0.1652 1.0926 1.2662
C 0.0243 2.3321 -1.4603
C 0.6691 -1.9054 -0.9518
C 1.3117 1.8438 -1.2670
H -2.9020 -4.3306 -0.3627
C 0.4463 -0.4243 -1.1465
C -2.2225 -3.7997 0.2954
H 1.6955 -2.0794 -0.6309
H 1.2774 4.5157 -0.5607
H 0.5216 -2.4406 -1.8889
C -0.8406 0.0853 -1.3505
C -0.2835 -2.4955 0.0611
H -1.6849 -0.5919 -1.3773
C -0.1854 0.8558 2.2633
H -1.0033 1.4554 2.6413
H 1.4003 -1.0444 1.2806
O -0.2876 3.6462 -1.6090
H 2.1621 2.5061 -1.2214
O 0.8506 0.5873 3.2215
H 0.3420 5.5504 -1.6622
C 0.0222 -0.4901 2.7878
N -0.2949 -2.3667 1.3201
H -0.6638 -0.8621 3.5406
H -2.7448 -3.0221 0.8485
H 1.2964 -2.1795 2.6314
H -2.0455 1.8414 -1.6592